Vibrations, computed (isolated molecules, harmonic):

COc1ccc(COCOCS)cc1, C10H14O3S:

Harmonic vibrations (cm^-1): 24, 39, 51, 59, 83, 128, 170, 211, 228, 254, 282, 301, 328, 371, 417, 423, 466, 484, 525, 569, 615, 646, 723, 725, 772, 796, 825, 837, 861, 927, 946, 963, 978, 993, 1032, 1046, 1082, 1099, 1131, 1150, 1183, 1184, 1196, 1213, 1244, 1286, 1293, 1308, 1336, 1338, 1358, 1360, 1399, 1436, 1456, 1478, 1480, 1497, 1507, 1518, 1519, 1557, 1631, 1663, 2706, 3023, 3029, 3043, 3085, 3091, 3098, 3104, 3156, 3159, 3174, 3184, 3206, 3220
Zero-point energy: 599.8 kJ/mol
Entropy at 298.15 K (vibrations below 60 cm^-1 counted as 60): 504.8 J/(mol K)
Rotational constants (GHz): 0.946, 0.335, 0.288

CP(C)COCOCC#N, C6H12NO2P:

Harmonic vibrations (cm^-1): 27, 33, 51, 111, 138, 169, 187, 203, 239, 254, 257, 287, 345, 370, 419, 596, 613, 684, 729, 766, 785, 843, 905, 910, 943, 952, 970, 985, 1032, 1105, 1155, 1197, 1257, 1299, 1313, 1321, 1331, 1360, 1395, 1439, 1465, 1474, 1474, 1485, 1486, 1493, 1520, 2293, 3004, 3033, 3038, 3044, 3059, 3060, 3108, 3122, 3126, 3128, 3134, 3136
Zero-point energy: 470.5 kJ/mol
Entropy at 298.15 K (vibrations below 60 cm^-1 counted as 60): 465.8 J/(mol K)
Rotational constants (GHz): 2.186, 0.521, 0.498